**Electron affinities of radicals, computed (isolated molecules, 298.15 K, from a machine-learned potential, ±2 kJ/mol)**

radical                           anion                              electron affinity (kJ/mol)
[NH]CNC(=O)NCN                    [NH-]CNC(=O)NCN                    191
[CH2]C(=O)OCNc1cccc(C=C)c1        C=Cc1cccc(NCOC([CH2-])=O)c1        202
C=Cc1cccc([N]COC(C)=O)c1          C=Cc1cccc([N-]COC(C)=O)c1          212
C=CC[N]C=Cc1ccc([N+](=O)[O-])cc1  C=CC[N-]C=Cc1ccc([N+](=O)[O-])cc1  244
C=C[C](SC=Cc1ccncc1)C(=O)O        C=C[C-](SC=Cc1ccncc1)C(=O)O        246
NC[N]C(=O)NCN                     NC[N-]C(=O)NCN                     260
C=CC(SC=Cc1ccncc1)C([O])=O        C=CC(SC=Cc1ccncc1)C(=O)[O-]        391